Enthalpies of homolysis (computed, gas phase, 298.15 K, some bonds left out, ±0.5 kcal/mol):

**c1snc2c1CCCO2**

| bond | radicals formed | enthalpy of homolysis (kcal/mol) |
| --- | --- | --- |
| C-H | [c]1snc2c1CCCO2 + [H] (hydrogen atom) | 116.2 |
| C-H | [CH]1CCOc2nscc21 + [H] (hydrogen atom) | 87.5 |
| C-H | [CH]1COc2nscc2C1 + [H] (hydrogen atom) | 100.5 |
| C-H | [CH]1CCc2csnc2O1 + [H] (hydrogen atom) | 96.1 |

**CC(=O)CC(C)Cl**

| bond | radicals formed | enthalpy of homolysis (kcal/mol) |
| --- | --- | --- |
| C-C | [CH3] (methyl radical) + CC(Cl)C[C]=O | 85.1 |
| C-C | C[C]=O (acetyl radical) + [CH2]C(C)Cl | 83.2 |
| C-C | [CH2]C(C)=O + C[CH]Cl | 82.3 |
| C-C | CC(=O)C[CH]Cl + [CH3] (methyl radical) | 89.5 |
| C-Cl | C[CH]CC(C)=O + [Cl] (chlorine atom) | 85.1 |
| C-H | [CH2]C(=O)CC(C)Cl + [H] (hydrogen atom) | 96.5 |
| C-H | CC(=O)[CH]C(C)Cl + [H] (hydrogen atom) | 93.3 |
| C-H | C[C](Cl)CC(C)=O + [H] (hydrogen atom) | 96.3 |
| C-H | [CH2]C(Cl)CC(C)=O + [H] (hydrogen atom) | 102.0 |

**COC(=O)C(=O)CS**

| bond | radicals formed | enthalpy of homolysis (kcal/mol) |
| --- | --- | --- |
| C-O | C[O] (methoxy radical) + O=[C]C(=O)CS | 98.3 |
| C-C | CO[C]=O + O=[C]CS | 80.2 |
| C-C | COC(=O)[C]=O + [CH2]S | 78.1 |
| C-S | [CH2]C(=O)C(=O)OC + [SH] (sulfanyl radical) | 66.7 |
| C-H | [CH2]OC(=O)C(=O)CS + [H] (hydrogen atom) | 99.7 |
| C-H | COC(=O)C(=O)[CH]S + [H] (hydrogen atom) | 79.5 |
| S-H | COC(=O)C(=O)C[S] + [H] (hydrogen atom) | 87.6 |

**O=C=Cc1ccccc1**

| bond | radicals formed | enthalpy of homolysis (kcal/mol) |
| --- | --- | --- |
| C-C | [CH]=C=O + [c]1ccccc1 (phenyl radical) | 108.1 |
| C-H | O=C=[C]c1ccccc1 + [H] (hydrogen atom) | 96.2 |
| C-H | O=C=Cc1[c]cccc1 + [H] (hydrogen atom) | 113.1 |
| C-H | O=C=Cc1c[c]ccc1 + [H] (hydrogen atom) | 112.6 |
| C-H | O=C=Cc1cc[c]cc1 + [H] (hydrogen atom) | 113.3 |

**CN(C)CN=CCS**

| bond | radicals formed | enthalpy of homolysis (kcal/mol) |
| --- | --- | --- |
| C-N | [CH3] (methyl radical) + C[N]CN=CCS | 80.9 |
| C-N | C[N]C + [CH2]N=CCS | 69.6 |
| C-N | [CH2]N(C)C + [N]=CCS | 69.9 |
| C-C | [CH]=NCN(C)C + [CH2]S | 83.8 |
| C-S | [CH2]C=NCN(C)C + [SH] (sulfanyl radical) | 64.0 |
| C-H | [CH2]N(C)CN=CCS + [H] (hydrogen atom) | 93.4 |
| C-H | CN(C)[CH]N=CCS + [H] (hydrogen atom) | 76.4 |
| C-H | CN(C)CN=[C]CS + [H] (hydrogen atom) | 96.5 |
| C-H | CN(C)CN=C[CH]S + [H] (hydrogen atom) | 85.7 |
| S-H | CN(C)CN=CC[S] + [H] (hydrogen atom) | 87.6 |

**Oc1cc(F)on1**

| bond | radicals formed | enthalpy of homolysis (kcal/mol) |
| --- | --- | --- |
| C-O | [OH] (hydroxyl radical) + Fc1c[c]no1 | 117.7 |
| C-F | Oc1c[c]on1 + [F] (fluorine atom) | 129.7 |
| O-H | [O]c1cc(F)on1 + [H] (hydrogen atom) | 93.6 |
| C-H | Oc1[c]c(F)on1 + [H] (hydrogen atom) | 124.0 |

**FCCCF**

| bond | radicals formed | enthalpy of homolysis (kcal/mol) |
| --- | --- | --- |
| C-F | [F] (fluorine atom) + [CH2]CCF | 113.3 |
| C-C | [CH2]F + [CH2]CF | 93.1 |
| C-H | F[CH]CCF + [H] (hydrogen atom) | 100.5 |
| C-H | FC[CH]CF + [H] (hydrogen atom) | 102.0 |

**NNc1nccnc1S**

| bond | radicals formed | enthalpy of homolysis (kcal/mol) |
| --- | --- | --- |
| N-N | [NH2] (amino radical) + [NH]c1nccnc1S | 55.4 |
| C-N | [NH]N + Sc1[c]nccn1 | 86.2 |
| C-S | NNc1[c]nccn1 + [SH] (sulfanyl radical) | 83.8 |
| N-H | [NH]Nc1nccnc1S + [H] (hydrogen atom) | 81.9 |
| N-H | N[N]c1nccnc1S + [H] (hydrogen atom) | 73.3 |
| C-H | NNc1n[c]cnc1S + [H] (hydrogen atom) | 109.1 |
| C-H | NNc1nc[c]nc1S + [H] (hydrogen atom) | 110.3 |
| S-H | NNc1nccnc1[S] + [H] (hydrogen atom) | 80.0 |